Conformers, calculated (gas phase, atoms numbered as in the SMILES, hydrogens last, from a machine-learned potential, ±0.1 kcal/mol)

**CC(=O)CCOC(C)=S**

conformer: shape | relative energy (kcal/mol)
- 1: C1-C2-C4-C5 164°; C2-C4-C5-O6 -72°; C4-C5-O6-C7 177°; C5-O6-C7-C8 -178° | 0.00
- 2: C1-C2-C4-C5 177°; C2-C4-C5-O6 175°; C4-C5-O6-C7 83°; C5-O6-C7-C8 179° | 0.07
- 3: C1-C2-C4-C5 -179°; C2-C4-C5-O6 -180°; C4-C5-O6-C7 -178°; C5-O6-C7-C8 -179° | 0.43
- 4: C1-C2-C4-C5 43°; C2-C4-C5-O6 58°; C4-C5-O6-C7 180°; C5-O6-C7-C8 179° | 0.72
- 5: C1-C2-C4-C5 96°; C2-C4-C5-O6 -174°; C4-C5-O6-C7 85°; C5-O6-C7-C8 -180° | 1.03

**CC(=O)COC(=S)CC#N**

- 1: C1-C2-C4-O5 -168°; C2-C4-O5-C6 74°; C4-O5-C6-S7 4°; O5-C6-C8-C9 -51° | 0.00
- 2: C1-C2-C4-O5 11°; C2-C4-O5-C6 81°; C4-O5-C6-S7 2°; O5-C6-C8-C9 61° | 0.41
- 3: C1-C2-C4-O5 11°; C2-C4-O5-C6 -172°; C4-O5-C6-S7 -1°; O5-C6-C8-C9 -40° | 0.89
- 4: C1-C2-C4-O5 -169°; C2-C4-O5-C6 73°; C4-O5-C6-S7 5°; O5-C6-C8-C9 29° | 1.07
- 5: C1-C2-C4-O5 15°; C2-C4-O5-C6 80°; C4-O5-C6-S7 -4°; O5-C6-C8-C9 -53° | 1.23

**CC(=O)COC(=S)CC(C)(C)C**

- 1: C1-C2-C4-O5 -164°; C2-C4-O5-C6 72°; C4-O5-C6-S7 3°; O5-C6-C8-C9 81°; C6-C8-C9-C10 175° | 0.00
- 2: C1-C2-C4-O5 -163°; C2-C4-O5-C6 73°; C4-O5-C6-S7 3°; O5-C6-C8-C9 -87°; C6-C8-C9-C10 -65° | 1.20
- 3: C1-C2-C4-O5 18°; C2-C4-O5-C6 78°; C4-O5-C6-S7 -7°; O5-C6-C8-C9 83°; C6-C8-C9-C10 177° | 1.63
- 4: C1-C2-C4-O5 17°; C2-C4-O5-C6 -174°; C4-O5-C6-S7 -1°; O5-C6-C8-C9 -88°; C6-C8-C9-C10 -68° | 1.69